Calculated proton affinities (gas phase, 298.15 K, machine-learned potential, ±0.5 kcal/mol)

**C=CC1C(F)N1C=NO**

| ion formed | atom | proton affinity (kcal/mol) |
| --- | --- | --- |
| C=CC1C(F)N1C=[NH+]O | N | 211.5 |
| C=CC1C(F)N1C=N[OH2+] | O | 184.3 |

**C=NC(=O)CC(N)=O**

| ion formed | atom | proton affinity (kcal/mol) |
| --- | --- | --- |
| C=[NH+]C(=O)CC(N)=O | N | 216.2 |
| C=NC(=O)CC(N)=[OH+] | O | 213.9 |